A distorted molecule, calculated positions (Å) and forces (eV/Å, ±0.009). Atoms in the order of the SMILES, hydrogens last

## O=C(CF)C[C@H](O)c1ccco1

Energy above the relaxed shape: 6.622 eV

O1: at (-1.561, 2.346, 0.537); force (2.907, -1.134, 2.272)
C2: at (-0.789, 1.737, 1.355); force (-4.724, -2.021, -6.054)
C3: at (-0.987, 2.028, 2.703); force (4.307, 3.953, 5.088)
F4: at (0.004, 1.426, 3.508); force (0.511, -1.847, 0.197)
C5: at (-0.067, 0.321, 0.897); force (-4.235, 5.347, -3.177)
C6: at (-0.162, 0.361, -0.609); force (-5.266, -0.884, -0.665)
O7: at (-1.749, 0.031, -0.990); force (4.729, -2.852, 0.289)
C8: at (0.462, -0.732, -1.258); force (1.346, -3.259, -1.424)
C9: at (-0.062, -1.820, -1.938); force (4.269, -2.293, 0.765)
C10: at (1.342, -2.760, -2.057); force (-1.042, 9.518, 3.654)
C11: at (2.385, -1.965, -1.553); force (-19.494, 1.326, -3.683)
O12: at (1.865, -0.706, -1.057); force (-1.443, -2.354, -1.119)
H13: at (-1.863, 1.834, 3.277); force (-1.207, 0.178, -0.680)
H14: at (-0.465, 3.080, 2.936); force (-2.561, -1.048, -1.147)
H15: at (-0.596, -0.455, 1.299); force (-0.545, -2.097, 1.391)
H16: at (0.804, 0.686, 1.115); force (5.916, -0.023, 2.008)
H17: at (0.034, 1.221, -1.207); force (0.225, 1.293, 0.583)
H18: at (-2.135, 0.835, -0.874); force (-1.682, 3.646, 0.594)
H19: at (-1.062, -2.305, -2.194); force (1.607, 1.538, 0.617)
H20: at (1.332, -3.603, -2.510); force (0.303, -5.537, -2.746)
H21: at (3.212, -2.008, -1.358); force (16.081, -1.447, 3.235)